## Reaction enthalpies from bond strengths, computed (gas phase, 298.15 K, bond dissociation enthalpies in kcal/mol, ±0.4 kcal/mol)

O=COCCCl + O -> OCCCl + O=CO
Broken: C-O in O=COCCCl 90.2, O-H in O 118.6
Formed: C-O in OCCCl 94.9, O-H in O=CO 112.0
ΔH = 208.8 - 206.9 = 1.9 kcal/mol